Heats of reaction, computed (isolated molecules, 298.15 K, ±3 kJ/mol):

reaction: type, reaction enthalpy (kJ/mol), Gibbs energy of reaction (kJ/mol)
NCc1cc([N+](=O)[O-])nc(C(N)=O)n1 = N#Cc1nc(CN)cc([N+](=O)[O-])n1 + water (O): reverse of the addition of water to the C≡N bond, 101, 53
NC(=O)c1nc(F)cc(Cl)n1 = N#Cc1nc(F)cc(Cl)n1 + water (O): reverse of the addition of water to the C≡N bond, 100, 52
hydrogen cyanide (C#N) + Cc1nc(F)cc(Cl)n1 = N#Cc1nc(F)cc(Cl)n1 + methane (C): reverse of the exchange of groups with methane, 11, 15
N#Cc1nc(O)c([N+](=O)[O-])c(Cl)n1 + water (O) = N#Cc1nc(O)cc(Cl)n1 + nitric acid (O[N+](=O)[O-]): reverse of the nitration of the aromatic ring with nitric acid, 69, 61
NC(=O)c1nc(O)cc(Cl)n1 = N#Cc1nc(O)cc(Cl)n1 + water (O): reverse of the addition of water to the C≡N bond, 100, 52
N#Cc1nc(S)cc(-c2ccccc2Cl)n1 + hydrogen chloride (Cl) = N#Cc1nc(S)cc(-c2ccccc2)n1 + chlorine (ClCl): reverse of the chlorination of the aromatic ring, 111, 108
N#Cc1nc(S)cc(-c2ccc(Cl)cc2)n1 + hydrogen chloride (Cl) = N#Cc1nc(S)cc(-c2ccccc2)n1 + chlorine (ClCl): reverse of the chlorination of the aromatic ring, 121, 119
NC(=O)c1nc(C(F)(F)F)nc(C(=O)O)c1Cl + hydrogen chloride (Cl) = NC(=O)c1cc(C(=O)O)nc(C(F)(F)F)n1 + chlorine (ClCl): reverse of the chlorination of the aromatic ring, 67, 66
Cc1cc(C(=O)O)nc(C(F)(F)F)n1 + formamide (NC=O) = NC(=O)c1cc(C(=O)O)nc(C(F)(F)F)n1 + methane (C): reverse of the exchange of groups with methane, -27, -14
N#CC(O)c1cc(C(N)=O)nc(CO)n1 = NC(=O)c1cc(C=O)nc(CO)n1 + hydrogen cyanide (C#N): reverse of the addition of hydrogen cyanide to the carbonyl group, 50, 4
NC(=O)c1nc(CO)nc(C=O)c1[N+](=O)[O-] + water (O) = NC(=O)c1cc(C=O)nc(CO)n1 + nitric acid (O[N+](=O)[O-]): reverse of the nitration of the aromatic ring with nitric acid, 61, 54